## Bonds broken and formed (calculated, gas phase, 298.15 K, bond dissociation enthalpies in kJ/mol, ±2 kJ/mol)

NC1=CC1C1CC1 + ClCl -> NC1=CC1C1CC1Cl + Cl
Broken: C-H in NC1=CC1C1CC1 453.2, Cl-Cl in ClCl 242.0
Formed: C-Cl in NC1=CC1C1CC1Cl 390.2, H-Cl in Cl 431.1
ΔH = 695.2 - 821.3 = -126.1 kJ/mol

CP(C)c1ncon1 + O -> Oc1ncon1 + CPC
Broken: C-P in CP(C)c1ncon1 392.6, O-H in O 496.4
Formed: C-O in Oc1ncon1 503.9, P-H in CPC 335.3
ΔH = 889.0 - 839.2 = 49.8 kJ/mol

CCC=CCN(C)C + ClCl -> Cl + CC(Cl)C=CCN(C)C
Broken: H-C in CCC=CCN(C)C 358.6, Cl-Cl in ClCl 242.0
Formed: H-Cl in Cl 431.1, C-Cl in CC(Cl)C=CCN(C)C 300.3
ΔH = 600.6 - 731.4 = -130.8 kJ/mol